**Geometry of CS(=O)(=O)C(F)(F)[C@@H]1NCCCCC[C@H]1S(=O)(=O)c1cnc[nH]1, C12H19F2N3O4S2, calculated (isolated molecules, Å, at the energy minimum)**

Rotational constants (GHz): 0.276, 0.230, 0.150

42
CS(=O)(=O)C(F)(F)[C@@H]1NCCCCC[C@H]1S(=O)(=O)c1cnc[nH]1 C12H19F2N3O4S2
H -0.000 -1.634 -3.202
C 0.136 -0.674 -2.705
N -0.128 -2.819 2.266
O -0.422 0.053 3.028
H 1.212 1.871 -3.672
H -1.486 -0.103 -1.372
C -0.605 -0.748 -1.352
O 2.238 -1.165 1.342
S 1.397 -1.698 0.306
H -0.049 -2.004 2.859
H -0.544 -0.588 0.763
O 1.962 -2.228 -0.896
C 0.039 -4.176 0.550
H -0.134 0.150 -4.668
C 0.425 -2.945 1.015
F -1.451 1.693 0.782
C -0.811 -3.961 2.496
F 0.179 3.121 0.960
H -2.016 2.335 3.267
H 1.701 0.855 0.676
C 0.063 2.269 -1.927
H 1.206 -0.563 -2.552
H 0.155 3.356 -1.864
C -0.125 1.810 1.053
C -1.006 2.515 3.619
C -0.381 0.421 -3.640
C 0.770 0.975 0.117
C 0.160 1.823 -3.378
O 1.439 1.700 3.175
H -0.921 2.025 -1.527
N -0.732 -4.807 1.488
H -0.996 -1.759 -1.217
C 0.154 -0.428 -0.061
H 1.879 2.267 -0.965
H 0.292 -4.626 -0.393
N 1.108 1.637 -1.112
S 0.092 1.382 2.835
H -0.675 3.528 3.409
H -1.475 0.442 -3.590
H -0.378 2.536 -4.007
H -1.347 -4.134 3.413
H -0.923 2.296 4.682